**Calculated effects of one substituent (isolated molecules, 298.15 K, from a machine-learned potential, ±2 kJ/mol)**

**Bond dissociation enthalpy**

substituent: molecule, product, bond dissociation enthalpy (kJ/mol)
ethyl: CCN1CCC(C(N)=O)CC1, CCN1C[CH]C(C(N)=O)CC1 + [H], 419.0
carbamoyl: NC(=O)C1CCN(C(N)=O)CC1, NC(=O)C1[CH]CN(C(N)=O)CC1 + [H], 421.0
chloro: NC(=O)C1CCN(Cl)CC1, NC(=O)C1[CH]CN(Cl)CC1 + [H], 420.8
bromo: NC(=O)C1CCN(Br)CC1, NC(=O)C1[CH]CN(Br)CC1 + [H], 421.9
acetyl: CC(=O)N1CCC(C(N)=O)CC1, CC(=O)N1C[CH]C(C(N)=O)CC1 + [H], 421.2
dimethylamino: CN(C)N1CCC(C(N)=O)CC1, CN(C)N1C[CH]C(C(N)=O)CC1 + [H], 418.4
cyano: N#CN1CCC(C(N)=O)CC1, N#CN1C[CH]C(C(N)=O)CC1 + [H], 422.7
acetoxy: CC(=O)ON1CCC(C(N)=O)CC1, CC(=O)ON1C[CH]C(C(N)=O)CC1 + [H], 419.1
hydroxymethyl: NC(=O)C1CCN(CO)CC1, NC(=O)C1[CH]CN(CO)CC1 + [H], 419.1
methoxy: CON1CCC(C(N)=O)CC1, CON1C[CH]C(C(N)=O)CC1 + [H], 423.9
isopropyl: CC(C)N1CCC(C(N)=O)CC1, CC(C)N1C[CH]C(C(N)=O)CC1 + [H], 419.5
acetamido: CC(=O)NN1CCC(C(N)=O)CC1, CC(=O)NN1C[CH]C(C(N)=O)CC1 + [H], 421.8
phenyl: NC(=O)C1CCN(c2ccccc2)CC1, NC(=O)C1[CH]CN(c2ccccc2)CC1 + [H], 415.9
mercapto: NC(=O)C1CCN(S)CC1, NC(=O)C1[CH]CN(S)CC1 + [H], 418.6
methylsulfonyl: CS(=O)(=O)N1CCC(C(N)=O)CC1, CS(=O)(=O)N1C[CH]C(C(N)=O)CC1 + [H], 419.0
amino: NC(=O)C1CCN(N)CC1, NC(=O)C1[CH]CN(N)CC1 + [H], 417.7
aminomethyl: NCN1CCC(C(N)=O)CC1, NCN1C[CH]C(C(N)=O)CC1 + [H], 423.5
benzyl: NC(=O)C1CCN(Cc2ccccc2)CC1, NC(=O)C1[CH]CN(Cc2ccccc2)CC1 + [H], 423.8
H: NC(=O)C1CCNCC1, NC(=O)C1[CH]CNCC1 + [H], 418.3
trifluoromethyl: NC(=O)C1CCN(C(F)(F)F)CC1, NC(=O)C1[CH]CN(C(F)(F)F)CC1 + [H], 421.9
ethynyl: C#CN1CCC(C(N)=O)CC1, C#CN1C[CH]C(C(N)=O)CC1 + [H], 420.8
methyl: CN1CCC(C(N)=O)CC1, CN1C[CH]C(C(N)=O)CC1 + [H], 424.5
tert-butyl: CC(C)(C)N1CCC(C(N)=O)CC1, CC(C)(C)N1C[CH]C(C(N)=O)CC1 + [H], 421.8
hydroxy: NC(=O)C1CCN(O)CC1, NC(=O)C1[CH]CN(O)CC1 + [H], 420.0
nitro: NC(=O)C1CCN([N+](=O)[O-])CC1, NC(=O)C1[CH]CN([N+](=O)[O-])CC1 + [H], 417.5
formyl: NC(=O)C1CCN(C=O)CC1, NC(=O)C1[CH]CN(C=O)CC1 + [H], 419.3
methoxycarbonyl: COC(=O)N1CCC(C(N)=O)CC1, COC(=O)N1C[CH]C(C(N)=O)CC1 + [H], 420.7
vinyl: C=CN1CCC(C(N)=O)CC1, C=CN1C[CH]C(C(N)=O)CC1 + [H], 423.7
cyclopropyl: NC(=O)C1CCN(C2CC2)CC1, NC(=O)C1[CH]CN(C2CC2)CC1 + [H], 419.3
carboxy: NC(=O)C1CCN(C(=O)O)CC1, NC(=O)C1[CH]CN(C(=O)O)CC1 + [H], 419.3
fluoro: NC(=O)C1CCN(F)CC1, NC(=O)C1[CH]CN(F)CC1 + [H], 415.1
methylthio: CSN1CCC(C(N)=O)CC1, CSN1C[CH]C(C(N)=O)CC1 + [H], 419.6

carboxy: O=C(O)CC#CC1CCC1, O=C(O)[CH]C#CC1CCC1 + [H], 351.2
nitro: O=[N+]([O-])CC#CC1CCC1, O=[N+]([O-])[CH]C#CC1CCC1 + [H], 357.3
allyl: C=CCCC#CC1CCC1, C=CC[CH]C#CC1CCC1 + [H], 370.3
H: CC#CC1CCC1 (propynylcyclobutane), [CH2]C#CC1CCC1 + [H], 378.9
methoxymethyl: COCCC#CC1CCC1, COC[CH]C#CC1CCC1 + [H], 373.7
4-chlorophenyl: Clc1ccc(CC#CC2CCC2)cc1, Clc1ccc([CH]C#CC2CCC2)cc1 + [H], 328.1
cyclopropyl: C(#CC1CCC1)CC1CC1, C(#CC1CCC1)[CH]C1CC1 + [H], 358.9

**Proton affinity**

substituent: molecule, product, proton affinity (kJ/mol)
nitro: O=[N+]([O-])c1cccc(O)n1, O=[N+]([O-])c1cccc(O)[nH+]1, 858.3
chloro: Oc1cccc(Cl)n1, Oc1cccc(Cl)[nH+]1, 886.7
aminomethyl: NCc1cccc(O)n1, NCc1cccc(O)[nH+]1, 958.6
bromo: Oc1cccc(Br)n1, Oc1cccc(Br)[nH+]1, 890.2
carboxy: O=C(O)c1cccc(O)n1, O=C(O)c1cccc(O)[nH+]1, 903.0
cyclopropyl: Oc1cccc(C2CC2)n1, Oc1cccc(C2CC2)[nH+]1, 933.3
mercapto: Oc1cccc(S)n1, Oc1cccc(S)[nH+]1, 904.0
trifluoromethyl: Oc1cccc(C(F)(F)F)n1, Oc1cccc(C(F)(F)F)[nH+]1, 874.8
dimethylamino: CN(C)c1cccc(O)n1, CN(C)c1cccc(O)[nH+]1, 954.7
acetyl: CC(=O)c1cccc(O)n1, CC(=O)c1cccc(O)[nH+]1, 915.6
cyano: N#Cc1cccc(O)n1, N#Cc1cccc(O)[nH+]1, 857.7
vinyl: C=Cc1cccc(O)n1, C=Cc1cccc(O)[nH+]1, 924.1
H: Oc1ccccn1 (2-hydroxypyridine), Oc1cccc[nH+]1, 913.2
methoxycarbonyl: COC(=O)c1cccc(O)n1, COC(=O)c1cccc(O)[nH+]1, 925.9
hydroxy: Oc1cccc(O)n1, Oc1cccc(O)[nH+]1, 898.9
amino: Nc1cccc(O)n1, Nc1cccc(O)[nH+]1, 929.1
formyl: O=Cc1cccc(O)n1, O=Cc1cccc(O)[nH+]1, 898.3
acetoxy: CC(=O)Oc1cccc(O)n1, CC(=O)Oc1cccc(O)[nH+]1, 923.0
ethynyl: C#Cc1cccc(O)n1, C#Cc1cccc(O)[nH+]1, 914.1
ethyl: CCc1cccc(O)n1, CCc1cccc(O)[nH+]1, 932.9
hydroxymethyl: OCc1cccc(O)n1, OCc1cccc(O)[nH+]1, 936.4
isopropyl: CC(C)c1cccc(O)n1, CC(C)c1cccc(O)[nH+]1, 936.1
phenyl: Oc1cccc(-c2ccccc2)n1, Oc1cccc(-c2ccccc2)[nH+]1, 937.9
carbamoyl: NC(=O)c1cccc(O)n1, NC(=O)c1cccc(O)[nH+]1, 907.8
fluoro: Oc1cccc(F)n1, Oc1cccc(F)[nH+]1, 869.3
benzyl: Oc1cccc(Cc2ccccc2)n1, Oc1cccc(Cc2ccccc2)[nH+]1, 950.5
methylsulfonyl: CS(=O)(=O)c1cccc(O)n1, CS(=O)(=O)c1cccc(O)[nH+]1, 884.6
tert-butyl: CC(C)(C)c1cccc(O)n1, CC(C)(C)c1cccc(O)[nH+]1, 940.0
methoxy: COc1cccc(O)n1, COc1cccc(O)[nH+]1, 919.5
methylthio: CSc1cccc(O)n1, CSc1cccc(O)[nH+]1, 921.4